**Calculated isomers of C10H16O3 (isolated molecules, 298.15 K, ±2 kJ/mol)**

isomer: relative enthalpy (kJ/mol)
COC(=O)C/C=C/C(=O)CC(C)C: 0.0
CC(=O)C[C@@H](O)CC(=O)CC1CC1: 56.4
C=C[C@@H](COC)OC(=O)CC(=C)C: 114.9